# Computed geometry (isolated molecules, Å, at the energy minimum)

29
C9H16O3S
H 1.781 -0.841 3.580
C 2.371 -1.098 2.705
H 2.180 -2.115 2.375
H -0.552 1.715 0.732
C -1.816 0.979 -2.307
H 0.774 -1.928 -0.192
C -1.337 -1.386 -0.377
H 3.430 -0.962 2.910
C -0.055 -1.629 0.448
H 1.253 1.669 -0.898
C -1.722 0.079 -0.104
H -1.541 0.049 -2.818
O 2.133 1.359 1.889
C -0.388 0.783 0.192
H -2.536 1.503 -2.931
H -0.188 -2.404 1.201
C 0.360 1.081 -1.106
C -0.576 1.814 -2.059
C 0.261 -0.268 1.098
H 0.702 0.153 -1.571
H -0.871 2.774 -1.630
H -1.139 -1.530 -1.438
O -2.510 0.694 -1.100
H -2.146 -2.059 -0.105
O 2.749 -0.393 0.241
H -2.341 0.119 0.794
S 1.993 0.021 1.389
H -0.078 2.014 -3.009
H -0.192 -0.195 2.091
SMILES: CS(=O)(=O)[C@@H]1CC[C@@H]2OCCC[C@@H]21

29
C9H16O2S2
C 1.146 0.253 -1.485
H 0.048 0.854 2.386
H 1.664 -0.603 3.581
C 0.924 -1.578 0.076
H -1.077 -1.377 -0.570
H -0.790 -0.194 3.516
H -0.795 3.334 -1.208
O -2.568 1.298 -0.552
H 0.786 -2.649 0.230
H 1.981 0.871 -1.165
H 2.530 -1.455 -1.414
H -1.819 3.067 -2.645
H 0.138 1.287 0.172
C -0.219 -0.186 2.585
H -2.004 -0.152 1.371
S -1.488 1.098 -1.477
C -0.983 2.689 -2.061
H -0.101 2.587 -2.687
C -0.412 -0.830 0.108
H 0.813 -2.037 3.011
O -1.684 0.246 -2.617
C 1.468 -1.239 -1.307
H -1.404 -1.757 1.749
C 1.051 -0.998 2.773
H 0.930 0.481 -2.528
H 0.925 -1.829 -2.047
C -1.095 -0.745 1.470
C -0.071 0.516 -0.570
S 2.105 -0.954 1.306
SMILES: CS(=O)(=O)[C@@H]1CC[C@H]2SCCC[C@@H]12

35
C10H19NO2S3
H -0.200 -1.534 2.542
H -1.334 -0.340 1.942
C 0.274 1.621 1.516
H -0.047 -0.218 -2.488
H 2.028 4.921 1.208
H -0.128 1.953 2.477
N -0.361 -2.868 -2.245
H -1.932 -1.596 -2.709
H 0.880 -0.194 -1.037
H -0.643 -4.338 -0.732
C -0.503 1.443 -1.259
C -0.124 -0.025 -1.416
H -1.413 -2.439 0.757
H -2.035 -0.489 -0.530
C -0.397 -0.852 1.715
O 2.234 2.367 -0.068
C 1.132 4.308 1.268
C -1.517 -2.087 -1.827
S 0.857 -2.717 0.155
H 1.345 0.119 2.555
H 0.615 4.491 2.206
H 0.317 2.081 -1.580
C 0.139 -3.706 -1.176
C -1.117 -1.022 -0.803
S 1.728 2.645 1.248
C 0.751 0.167 1.644
S -1.070 1.985 0.374
C -0.633 -1.722 0.478
H -1.377 1.676 -1.871
O 2.582 2.472 2.389
H -0.600 -3.446 -3.040
H 0.938 -4.344 -1.548
H 0.482 4.476 0.417
H -2.306 -2.721 -1.392
H 1.434 -0.067 0.829
SMILES: CS(=O)(=O)[C@@H]1CC[C@@H]2SCNC[C@@H]2CCS1

35
C10H19NO2S3
H -0.083 -1.568 -5.224
C 0.959 0.029 1.613
H -1.352 1.893 -1.989
H -1.670 -1.801 -4.444
H 1.923 -1.846 1.322
S -0.335 -0.124 -3.458
S -0.978 -1.716 -0.973
N 0.917 1.003 3.990
H -2.175 1.192 -0.613
C -0.605 -1.666 -4.276
C 0.770 -1.654 -0.448
C -1.307 -0.230 -1.940
H 0.839 0.937 -0.800
C 0.953 -0.174 3.142
H -0.298 2.646 4.416
C -0.048 1.371 -0.345
C -0.203 0.891 1.115
H 1.827 -0.768 3.414
C -1.273 1.121 -1.222
O -0.931 0.907 -4.259
H -2.319 -0.406 -2.312
C -0.271 1.781 3.758
H 1.319 -0.980 -1.097
H 1.889 0.538 1.333
H 0.140 2.446 -0.335
H -1.130 0.321 1.224
H 1.127 -2.660 -0.668
O 1.060 -0.034 -3.123
H 0.074 -0.773 3.399
C 0.964 -1.399 1.044
H 1.734 1.578 3.828
H -1.141 1.158 3.968
H 0.201 -1.977 1.575
S -0.386 2.438 2.068
H -0.192 -2.474 -3.682
SMILES: CS(=O)(=O)[C@@H]1CC[C@@H]2SCNC[C@H]2CCS1

38
C13H18O5S2
C 0.578 -0.062 -1.118
C -2.038 -1.945 1.005
H 0.951 2.131 3.002
C 1.400 1.272 3.492
H 1.758 1.538 4.484
H -0.677 -0.384 -4.988
O -0.888 0.642 4.534
O 1.003 1.916 0.179
O 0.056 -0.291 -2.406
C 0.157 0.251 -4.739
O -0.817 1.886 -1.127
C -1.743 -1.179 2.304
O 0.814 -1.145 4.254
C -0.488 -0.307 2.143
C 0.862 1.004 -5.629
C 0.537 -0.993 1.248
H 0.359 -2.076 -0.598
C -1.540 -1.173 -0.211
H -1.549 -2.921 1.027
H 1.482 -0.451 1.241
H 0.737 -1.979 1.666
H -3.108 -2.135 0.929
S 2.113 1.891 -4.874
H -1.953 -0.161 -0.195
H -1.879 -1.629 -1.139
H -0.757 0.674 1.747
S 0.165 0.040 3.766
H -2.582 -0.541 2.576
H 2.280 1.566 -2.462
C -0.007 -1.131 -0.190
C 0.654 0.401 -3.415
H 1.667 -0.164 -1.126
H 2.209 0.863 2.895
C 1.717 1.260 -3.327
H 0.710 1.082 -6.692
H -1.594 -1.880 3.126
H -0.887 2.777 -0.758
C 0.300 1.351 -0.623
SMILES: CS(=O)(=O)[C@@H]1CCC[C@@H]([C@@H](Oc2ccsc2)C(=O)O)C1

38
C13H18O5S2
H 2.496 0.688 3.826
C -0.516 3.162 0.754
H -0.897 -0.089 1.021
H -2.814 0.788 -0.298
C -1.856 2.433 0.729
C 0.290 -3.003 -1.050
H -1.706 1.718 -1.295
C -0.620 -3.528 -1.928
C 1.331 -3.910 -0.709
H -1.497 -3.071 -2.354
H 2.132 -3.664 -0.031
H 1.425 0.313 0.209
H -2.643 3.147 0.488
H 0.815 1.403 -1.006
H -1.714 -1.405 -0.815
H -0.364 3.662 -0.206
S 0.829 1.782 2.678
H 2.238 -0.071 2.234
H -1.528 -0.110 -3.907
C 1.184 -5.108 -1.341
C 0.679 2.221 0.945
H 1.819 -5.973 -1.270
C -0.730 0.312 0.020
O 1.018 3.005 3.407
O 0.291 -1.762 -0.492
H -0.503 3.933 1.524
O -1.730 -0.407 -3.010
C -0.549 -0.508 -2.366
C 2.342 0.870 2.765
H -2.076 2.027 1.717
S -0.201 -5.139 -2.344
O 0.507 -0.279 -2.887
H 1.601 2.781 0.770
C 0.625 1.021 0.000
H 3.154 1.471 2.365
C -0.748 -0.902 -0.908
C -1.850 1.300 -0.293
O -0.234 0.892 3.059
SMILES: CS(=O)(=O)[C@@H]1CCC[C@@H]([C@H](Oc2ccsc2)C(=O)O)C1